Tautomeric equilibria, computed (isolated molecules, 298.15 K, from a machine-learned potential, ±0.03 eV):

tautomer A	tautomer B	ΔH (A to B) (eV)	ΔG (A to B) (eV)
O=C(Nc1ncc(CCO)s1)NC1CCSC1	OCCc1cnc(NC(O)=NC2CCSC2)s1	0.786	0.788
O=C(Nc1ncc(CCO)s1)NC1CCSC1	OCCc1c[nH]c(=NC(O)=NC2CCSC2)s1	0.836	0.835
O=C(Nc1ncc(CCO)s1)NC1CCSC1	O=C(N=c1[nH]cc(CCO)s1)NC1CCSC1	0.196	0.192
O=C(Nc1ncc(CCO)s1)NC1CCSC1	OCCc1cnc(N=C(O)NC2CCSC2)s1	0.278	0.281